Calculated enthalpies of isomers (gas phase, 298.15 K)

C6H14N2O2 (±1.9 kJ/mol)

| isomer | enthalpy above the lowest of these (kJ/mol) |
| --- | --- |
| CCCNC(=O)[C@@H](N)CO | 0.0 |
| CC[C@@H](N)C(=O)NCCO | 11.4 |
| CCCNC(=O)[C@@H](N)OC | 38.1 |
| CN(C)N1CCO[C@@H](O)C1 | 213.2 |

C9H10O3 (±0.9 kJ/mol)

| isomer | enthalpy above the lowest of these (kJ/mol) |
| --- | --- |
| C#CC/C=C/[C@@H](OC=C)C(=O)O | 0.0 |
| C#CC/C=C\[C@@H](OC=C)C(=O)O | 7.7 |

C9H11NO2 (±0.9 kJ/mol)

| isomer | enthalpy above the lowest of these (kJ/mol) |
| --- | --- |
| C=CCC/C(=N/O)c1ccco1 | 0.0 |
| C=CCC/C(=N\O)c1ccco1 | 2.8 |

C6H12ClF (±1.5 kJ/mol)

| isomer | enthalpy above the lowest of these (kJ/mol) |
| --- | --- |
| CC(C)[C@@H](F)CCCl | 0.0 |
| CC(C)(C)C[C@@H](F)Cl | 1.7 |
| CC(C)(C)[C@@H](F)CCl | 2.6 |
| CC(C)C[C@@H](F)CCl | 6.6 |
| CC(C)C[C@@H](Cl)CF | 10.2 |

C15H22N4O3S2 (±1.4 kJ/mol)

| isomer | enthalpy above the lowest of these (kJ/mol) |
| --- | --- |
| O=S(=O)(Nc1nccnn1)[C@@H]1CCCC[C@@H]1CO[C@H]1CC[C@@H]2S[C@H]12 | 0.0 |
| O=S(=O)(Nc1nccnn1)[C@@H]1CCCC[C@H]1CO[C@@H]1CC[C@H]2S[C@@H]12 | 3.4 |

C12H14ClO2P (±3 kJ/mol)

| isomer | enthalpy above the lowest of these (kJ/mol) |
| --- | --- |
| CP(C)CC(=O)/C=C(\O)c1ccc(Cl)cc1 | 0.0 |
| CP(C)C(=O)CCC(=O)c1ccc(Cl)cc1 | 20.8 |
| CP(C)CC(=O)C(=O)Cc1ccc(Cl)cc1 | 25.4 |
| CP(C)/C(O)=C/C(=O)Cc1ccc(Cl)cc1 | 26.7 |
| CP(C)COC(=O)/C=C/c1ccc(Cl)cc1 | 35.7 |
| CP(C)/C=C/C(=O)OCc1ccc(Cl)cc1 | 47.4 |

C8H12O2 (±0.8 kJ/mol)

| isomer | enthalpy above the lowest of these (kJ/mol) |
| --- | --- |
| O=C(/C=C/C1CC1)CCO | 0.0 |
| O=C(/C=C\C1CC1)CCO | 6.9 |

C7H10FNO (±0.8 kJ/mol)

| isomer | enthalpy above the lowest of these (kJ/mol) |
| --- | --- |
| O=C1N[C@@H](F)[C@@H]1C1CCC1 | 0.0 |
| O=C1N[C@@H](F)[C@H]1C1CCC1 | 1.3 |